Isomers of C56 with a closed shell (machine-learned potential, ±17 kJ/mol), calculated

cage         pairs of pentagons that share an edge  roundness (shortest over longest axis)  energy above the lowest C56 cage with a closed shell (kJ/mol)
C56 no. 420  8                                      0.72                                    446
C56 no. 392  10                                     0.75                                    509
C56 no. 712  8                                      0.69                                    533
C56 no. 38   11                                     0.55                                    752